# Enthalpies of homolysis (computed, isolated molecules, 298.15 K, machine-learned potential, ±0.5 kcal/mol)

## OCc1ccc(CO)s1

bond: radicals formed | enthalpy of homolysis (kcal/mol)
C-O: hydroxyl radical, [OH] + [CH2]c1ccc(CO)s1 | 78.3
C-H: O[CH]c1ccc(CO)s1 + hydrogen atom, [H] | 82.3
C-C: [CH2]O + OCc1cc[c]s1 | 103.8
O-H: [O]Cc1ccc(CO)s1 + hydrogen atom, [H] | 106.3
C-H: OCc1[c]cc(CO)s1 + hydrogen atom, [H] | 115.4

## Oc1ccc(-c2ccccc2)s1

O-H: [O]c1ccc(-c2ccccc2)s1 + hydrogen atom, [H] | 67.0
C-O: hydroxyl radical, [OH] + [c]1ccc(-c2ccccc2)s1 | 110.5
C-H: Oc1ccc(-c2[c]cccc2)s1 + hydrogen atom, [H] | 112.5
C-H: Oc1ccc(-c2c[c]ccc2)s1 + hydrogen atom, [H] | 112.7
C-H: Oc1ccc(-c2cc[c]cc2)s1 + hydrogen atom, [H] | 113.1
C-H: Oc1c[c]c(-c2ccccc2)s1 + hydrogen atom, [H] | 114.7
C-H: Oc1[c]cc(-c2ccccc2)s1 + hydrogen atom, [H] | 116.3
C-C: Oc1cc[c]s1 + phenyl radical, [c]1ccccc1 | 123.6

## Oc1ccc(Br)s1

O-H: [O]c1ccc(Br)s1 + hydrogen atom, [H] | 69.2
C-Br: Oc1cc[c]s1 + bromine atom, [Br] | 83.7
C-O: hydroxyl radical, [OH] + Brc1cc[c]s1 | 110.3
C-H: Oc1[c]cc(Br)s1 + hydrogen atom, [H] | 116.3
C-H: Oc1c[c]c(Br)s1 + hydrogen atom, [H] | 116.5

## Oc1ccc(C2CC2)s1

O-H: [O]c1ccc(C2CC2)s1 + hydrogen atom, [H] | 68.3
C-H: Oc1ccc([C]2CC2)s1 + hydrogen atom, [H] | 94.2
C-H: Oc1ccc(C2[CH]C2)s1 + hydrogen atom, [H] | 108.9
C-O: hydroxyl radical, [OH] + [c]1ccc(C2CC2)s1 | 110.2
C-H: Oc1c[c]c(C2CC2)s1 + hydrogen atom, [H] | 115.0
C-H: Oc1[c]cc(C2CC2)s1 + hydrogen atom, [H] | 116.1
C-C: Oc1cc[c]s1 + [CH]1CC1 | 117.4

## Oc1ccc(Cc2ccccc2)s1

O-H: [O]c1ccc(Cc2ccccc2)s1 + hydrogen atom, [H] | 68.8
C-H: Oc1ccc([CH]c2ccccc2)s1 + hydrogen atom, [H] | 79.7
C-C: [CH2]c1ccc(O)s1 + phenyl radical, [c]1ccccc1 | 86.9
C-C: Oc1cc[c]s1 + benzyl radical, [CH2]c1ccccc1 | 95.9
C-O: hydroxyl radical, [OH] + [c]1ccc(Cc2ccccc2)s1 | 110.3
C-H: Oc1ccc(Cc2c[c]ccc2)s1 + hydrogen atom, [H] | 112.5
C-H: Oc1ccc(Cc2[c]cccc2)s1 + hydrogen atom, [H] | 112.6
C-H: Oc1ccc(Cc2cc[c]cc2)s1 + hydrogen atom, [H] | 112.9
C-H: Oc1c[c]c(Cc2ccccc2)s1 + hydrogen atom, [H] | 115.0
C-H: Oc1[c]cc(Cc2ccccc2)s1 + hydrogen atom, [H] | 116.2

## Oc1ccc(Cl)s1

O-H: [O]c1ccc(Cl)s1 + hydrogen atom, [H] | 68.9
C-Cl: Oc1cc[c]s1 + chlorine atom, [Cl] | 97.9
C-O: hydroxyl radical, [OH] + Clc1cc[c]s1 | 110.3
C-H: Oc1[c]cc(Cl)s1 + hydrogen atom, [H] | 116.4
C-H: Oc1c[c]c(Cl)s1 + hydrogen atom, [H] | 116.8

## 2-silylthiophene, [SiH3]c1cccs1

Si-H: [SiH2]c1cccs1 + hydrogen atom, [H] | 90.2
C-Si: [SiH3] + [c]1cccs1 | 106.4
C-H: [SiH3]c1[c]ccs1 + hydrogen atom, [H] | 114.6
C-H: [SiH3]c1c[c]cs1 + hydrogen atom, [H] | 115.5
C-H: [SiH3]c1cc[c]s1 + hydrogen atom, [H] | 117.5